# Computed bond strengths (isolated molecules, 298.15 K, ±0.5 kcal/mol)

## [N-]=[N+]=NC=Cc1ccncc1

| bond | radicals formed | bond dissociation enthalpy (kcal/mol) |
| --- | --- | --- |
| C-N | [N]=[N+]=[N-] + [CH]=Cc1ccncc1 | 86.3 |
| C-H | [N-]=[N+]=NC=Cc1c[c]ncc1 + hydrogen atom ([H]) | 107.4 |
| C-H | [N-]=[N+]=N[C]=Cc1ccncc1 + hydrogen atom ([H]) | 107.8 |
| C-H | [N-]=[N+]=NC=[C]c1ccncc1 + hydrogen atom ([H]) | 108.0 |
| C-H | [N-]=[N+]=NC=Cc1[c]cncc1 + hydrogen atom ([H]) | 112.2 |
| C-C | [CH]=CN=[N+]=[N-] + [c]1ccncc1 | 117.6 |

## C#CC(C=C)NC=C

| bond | radicals formed | bond dissociation enthalpy (kcal/mol) |
| --- | --- | --- |
| C-N | C#C[CH]C=C + C=C[NH] | 49.0 |
| C-H | C#C[C](C=C)NC=C + hydrogen atom ([H]) | 70.1 |
| C-C | C#C[CH]NC=C + vinyl radical ([CH]=C) | 80.5 |
| N-H | C#CC(C=C)[N]C=C + hydrogen atom ([H]) | 87.0 |
| C-C | [C]#C + C=C[CH]NC=C | 100.6 |
| C-N | C#CC([NH])C=C + vinyl radical ([CH]=C) | 100.8 |
| C-H | C#CC(C=C)N[C]=C + hydrogen atom ([H]) | 107.4 |
| C-H | C#CC([C]=C)NC=C + hydrogen atom ([H]) | 110.3 |
| C-H | [CH]=CC(C#C)NC=C + hydrogen atom ([H]) | 112.0 |
| C-H | [CH]=CNC(C#C)C=C + hydrogen atom ([H]) | 113.5 |
| C-H | [C]#CC(C=C)NC=C + hydrogen atom ([H]) | 132.6 |

## C#CC(C=C)NC=CCC(C)=O

| bond | radicals formed | bond dissociation enthalpy (kcal/mol) |
| --- | --- | --- |
| C-N | C#C[CH]C=C + CC(=O)CC=C[NH] | 48.1 |
| C-H | C#C[C](C=C)NC=CCC(C)=O + hydrogen atom ([H]) | 68.1 |
| C-C | C#CC(C=C)NC=C[CH2] + acetyl radical (C[C]=O) | 68.2 |
| C-H | C#CC(C=C)NC=C[CH]C(C)=O + hydrogen atom ([H]) | 79.0 |
| C-C | C#C[CH]NC=CCC(C)=O + vinyl radical ([CH]=C) | 82.7 |
| C-C | C#CC(C=C)NC=CC[C]=O + methyl radical ([CH3]) | 85.6 |
| N-H | C#CC(C=C)[N]C=CCC(C)=O + hydrogen atom ([H]) | 86.8 |
| C-H | C#CC(C=C)NC=CCC([CH2])=O + hydrogen atom ([H]) | 96.0 |
| C-C | [CH]=CNC(C#C)C=C + [CH2]C(C)=O | 98.6 |
| C-C | [C]#C + C=C[CH]NC=CCC(C)=O | 98.8 |
| C-N | C#CC([NH])C=C + [CH]=CCC(C)=O | 102.6 |
| C-H | C#CC(C=C)N[C]=CCC(C)=O + hydrogen atom ([H]) | 107.7 |
| C-H | C#CC([C]=C)NC=CCC(C)=O + hydrogen atom ([H]) | 110.5 |
| C-H | C#CC(C=C)NC=[C]CC(C)=O + hydrogen atom ([H]) | 111.3 |
| C-H | [CH]=CC(C#C)NC=CCC(C)=O + hydrogen atom ([H]) | 112.0 |
| C-H | [C]#CC(C=C)NC=CCC(C)=O + hydrogen atom ([H]) | 132.2 |

## C#CC(C=C)NC=COC

| bond | radicals formed | bond dissociation enthalpy (kcal/mol) |
| --- | --- | --- |
| C-N | C#C[CH]C=C + COC=C[NH] | 43.3 |
| C-O | C#CC(C=C)NC=C[O] + methyl radical ([CH3]) | 47.5 |
| C-H | C#C[C](C=C)NC=COC + hydrogen atom ([H]) | 68.4 |
| N-H | C#CC(C=C)[N]C=COC + hydrogen atom ([H]) | 81.9 |
| C-C | C#C[CH]NC=COC + vinyl radical ([CH]=C) | 82.7 |
| C-H | C#CC(C=C)NC=CO[CH2] + hydrogen atom ([H]) | 97.2 |
| C-N | C#CC([NH])C=C + [CH]=COC | 98.2 |
| C-O | [CH]=CNC(C#C)C=C + methoxy radical (C[O]) | 99.1 |
| C-C | [C]#C + C=C[CH]NC=COC | 102.7 |
| C-H | C#CC(C=C)N[C]=COC + hydrogen atom ([H]) | 105.9 |
| C-H | C#CC([C]=C)NC=COC + hydrogen atom ([H]) | 110.1 |
| C-H | C#CC(C=C)NC=[C]OC + hydrogen atom ([H]) | 110.6 |
| C-H | [CH]=CC(C#C)NC=COC + hydrogen atom ([H]) | 111.6 |
| C-H | [C]#CC(C=C)NC=COC + hydrogen atom ([H]) | 131.2 |